**Geometry and vibrations (computed, gas phase, Å, at the energy minimum)**

**Nc1ccc(CNC(=O)COC(F)(F)F)cc1, C10H11F3N2O2**

Frequencies (harmonic, cm-1): 13, 18, 24, 52, 78, 99, 124, 140, 203, 221, 250, 282, 330, 364, 393, 410, 418, 437, 488, 490, 508, 563, 613, 625, 630, 641, 651, 655, 712, 736, 793, 831, 842, 862, 869, 910, 955, 985, 1022, 1035, 1035, 1096, 1097, 1103, 1144, 1200, 1204, 1243, 1260, 1268, 1275, 1303, 1307, 1320, 1351, 1362, 1390, 1410, 1475, 1482, 1499, 1560, 1580, 1634, 1658, 1675, 1748, 3072, 3083, 3130, 3144, 3163, 3172, 3181, 3191, 3569, 3640, 3672
Zero-point energy: 556.1 kJ/mol
Entropy at 298.15 K (vibrations below 60 cm^-1 counted as 60): 536.5 J/(mol K)
Rotational constants (GHz): 0.879, 0.181, 0.170

28
Nc1ccc(CNC(=O)COC(F)(F)F)cc1
N -1.03 -4.39 -1.71
C -1.10 -3.24 -0.92
C -0.60 -3.25 0.38
C -0.61 -2.08 1.15
C -1.12 -0.89 0.64
C -1.10 0.37 1.45
N -0.03 1.28 1.06
C -0.20 2.21 0.11
O -1.26 2.45 -0.44
C 1.02 3.02 -0.28
O 2.14 2.63 0.52
C 3.29 3.26 0.23
F 3.69 3.03 -1.02
F 3.19 4.59 0.37
F 4.22 2.82 1.05
C -1.62 -0.89 -0.67
C -1.61 -2.05 -1.44
H -1.02 -5.25 -1.19
H -1.71 -4.41 -2.45
H -0.20 -4.16 0.80
H -0.22 -2.11 2.16
H -2.03 0.92 1.32
H -0.98 0.14 2.50
H 0.91 1.10 1.38
H 0.79 4.07 -0.13
H 1.22 2.83 -1.33
H -2.02 0.03 -1.08
H -2.00 -2.03 -2.44

**N#CCNC(=O)NCS, C4H7N3OS**

Frequencies (harmonic, cm-1): 23, 75, 82, 114, 158, 226, 289, 326, 346, 349, 456, 470, 528, 591, 688, 722, 772, 819, 934, 986, 1020, 1074, 1098, 1186, 1234, 1264, 1300, 1336, 1385, 1466, 1501, 1510, 1562, 1763, 2307, 2706, 3051, 3105, 3127, 3174, 3605, 3621
Zero-point energy: 313.1 kJ/mol
Entropy at 298.15 K (vibrations below 60 cm^-1 counted as 60): 419.7 J/(mol K)
Rotational constants (GHz): 4.237, 0.507, 0.504

16
N#CCNC(=O)NCS
N 1.52 -3.31 -2.63
C 1.46 -2.26 -2.14
C 1.35 -0.92 -1.56
N 0.13 -0.82 -0.78
C -0.03 0.31 -0.02
O 0.87 1.11 0.15
N -1.28 0.46 0.53
C -1.45 1.49 1.52
S -0.71 1.15 3.14
H 2.19 -0.74 -0.89
H 1.40 -0.18 -2.36
H -0.70 -1.21 -1.21
H -1.77 -0.40 0.72
H -1.03 2.41 1.12
H -2.51 1.64 1.70
H 0.56 1.26 2.72

**CCC(C)(C)c1cncc(S(C)(=O)=O)c1, C11H17NO2S**

Frequencies (harmonic, cm-1): 28, 34, 73, 104, 112, 136, 204, 218, 240, 245, 252, 257, 283, 317, 319, 334, 354, 364, 415, 433, 450, 480, 524, 537, 547, 614, 666, 727, 765, 785, 806, 879, 923, 943, 958, 969, 975, 979, 989, 1012, 1024, 1040, 1079, 1088, 1131, 1138, 1185, 1204, 1214, 1240, 1264, 1285, 1337, 1352, 1353, 1369, 1380, 1402, 1420, 1424, 1447, 1459, 1462, 1474, 1488, 1496, 1502, 1508, 1512, 1515, 1528, 1605, 1631, 3027, 3031, 3036, 3043, 3058, 3067, 3107, 3111, 3113, 3117, 3119, 3126, 3165, 3173, 3188, 3197, 3200
Zero-point energy: 703.9 kJ/mol
Entropy at 298.15 K (vibrations below 60 cm^-1 counted as 60): 520.8 J/(mol K)
Rotational constants (GHz): 0.991, 0.320, 0.297

32
CCC(C)(C)c1cncc(S(C)(=O)=O)c1
C 1.64 0.55 2.59
C 0.13 0.64 2.37
C -0.30 1.37 1.09
C -1.83 1.38 1.03
C 0.18 2.82 1.12
C 0.23 0.61 -0.12
C 1.11 1.17 -1.06
N 1.61 0.52 -2.12
C 1.25 -0.74 -2.30
C 0.36 -1.39 -1.45
S -0.11 -3.06 -1.74
C -1.42 -2.92 -2.92
O 0.99 -3.72 -2.39
O -0.67 -3.58 -0.53
C -0.15 -0.71 -0.35
H 1.86 -0.04 3.48
H 2.09 1.53 2.73
H 2.13 0.07 1.74
H -0.29 -0.37 2.37
H -0.33 1.16 3.22
H -2.19 1.86 0.12
H -2.24 0.37 1.07
H -2.23 1.93 1.89
H 1.27 2.89 1.14
H -0.21 3.30 2.01
H -0.18 3.37 0.25
H 1.44 2.19 -0.95
H 1.67 -1.26 -3.15
H -1.03 -2.44 -3.82
H -2.23 -2.34 -2.48
H -1.73 -3.93 -3.14
H -0.82 -1.24 0.33

**CCc1ccnc(C(C)=O)c1, C9H11NO**

Frequencies (harmonic, cm-1): 24, 47, 119, 133, 161, 172, 233, 299, 333, 385, 408, 487, 518, 559, 601, 660, 742, 761, 795, 859, 863, 938, 974, 991, 1002, 1012, 1046, 1079, 1092, 1107, 1134, 1221, 1263, 1291, 1315, 1325, 1364, 1396, 1414, 1453, 1466, 1473, 1496, 1506, 1509, 1517, 1606, 1649, 1755, 3041, 3051, 3059, 3093, 3123, 3125, 3132, 3172, 3173, 3191, 3200
Zero-point energy: 478.0 kJ/mol
Entropy at 298.15 K (vibrations below 60 cm^-1 counted as 60): 428.7 J/(mol K)
Rotational constants (GHz): 2.075, 0.712, 0.558

22
CCc1ccnc(C(C)=O)c1
C 1.32 0.14 -2.98
C 1.48 -0.92 -1.90
C 0.96 -0.43 -0.58
C 1.80 0.16 0.36
C 1.27 0.64 1.55
N -0.03 0.57 1.86
C -0.83 -0.01 0.96
C -2.29 -0.09 1.30
C -2.74 0.50 2.61
O -3.06 -0.63 0.53
C -0.39 -0.52 -0.26
H 1.87 1.05 -2.72
H 0.27 0.41 -3.10
H 1.70 -0.22 -3.94
H 0.95 -1.82 -2.19
H 2.54 -1.19 -1.80
H 2.86 0.25 0.17
H 1.91 1.11 2.29
H -3.80 0.34 2.72
H -2.19 0.05 3.43
H -2.50 1.56 2.63
H -1.11 -0.97 -0.93